## Conformers (calculated, gas phase, atoms numbered as in the SMILES, hydrogens last, machine-learned potential, ±0.4 kJ/mol)

### O=C[C@@H](O)[C@H](O)c1ccccc1

conformer	shape	ΔE (kJ/mol)
1	O1-C2-C3-O4 -5°; C2-C3-O4-H15 6°; C2-C3-C5-O6 -175°; C3-C5-O6-H17 47°; C3-C5-C7-C8 -100°; hydrogen bond O4-H···O1 2.03 Å; hydrogen bond O6-H···O4 2.20 Å	0.0
2	O1-C2-C3-O4 2°; C2-C3-O4-H15 0°; C2-C3-C5-O6 68°; C3-C5-O6-H17 -179°; C3-C5-C7-C8 94°; hydrogen bond O4-H···O1 2.03 Å	4.8
3	O1-C2-C3-O4 5°; C2-C3-O4-H15 -6°; C2-C3-C5-O6 -63°; C3-C5-O6-H17 -60°; C3-C5-C7-C8 8°; hydrogen bond O4-H···O1 2.01 Å	6.2
4	O1-C2-C3-O4 4°; C2-C3-O4-H15 -1°; C2-C3-C5-O6 69°; C3-C5-O6-H17 73°; C3-C5-C7-C8 102°; hydrogen bond O4-H···O1 2.03 Å	10.2

### C#C[C@@H](O)[C@@H](O)CC

conformer	shape	ΔE (kJ/mol)
1	C2-C3-O4-H11 78°; C2-C3-C5-O6 -68°; C3-C5-O6-H13 72°; C3-C5-C7-C8 59°; hydrogen bond O4-H···O6 2.24 Å	0.0
2	C2-C3-O4-H11 -37°; C2-C3-C5-O6 -63°; C3-C5-O6-H13 -48°; C3-C5-C7-C8 174°; hydrogen bond O6-H···O4 2.25 Å	2.4
3	C2-C3-O4-H11 -41°; C2-C3-C5-O6 -66°; C3-C5-O6-H13 -47°; C3-C5-C7-C8 59°; hydrogen bond O6-H···O4 2.21 Å	3.9
4	C2-C3-O4-H11 41°; C2-C3-C5-O6 176°; C3-C5-O6-H13 50°; C3-C5-C7-C8 176°	4.1
5	C2-C3-O4-H11 -46°; C2-C3-C5-O6 56°; C3-C5-O6-H13 -60°; C3-C5-C7-C8 176°	5.1

18
C#C[C@@H](O)[C@@H](O)CC conformer 1, 0.0 kJ/mol
C -2.04 1.83 0.39
C -1.00 1.48 -0.11
C 0.29 1.03 -0.67
O 1.19 2.11 -0.84
C 0.92 -0.02 0.25
O 1.29 0.61 1.47
C 0.06 -1.24 0.49
C -0.31 -1.98 -0.78
H -2.96 2.15 0.81
H 0.13 0.61 -1.65
H 1.53 2.31 0.04
H 1.87 -0.31 -0.21
H 0.48 0.80 1.95
H 0.61 -1.90 1.16
H -0.85 -0.94 1.02
H 0.58 -2.23 -1.37
H -0.97 -1.39 -1.41
H -0.83 -2.92 -0.55

18
C#C[C@@H](O)[C@@H](O)CC conformer 2, 2.4 kJ/mol
C 0.79 -1.11 -2.70
C 0.19 -1.15 -1.66
C -0.56 -1.25 -0.40
O -0.35 -2.51 0.23
C -0.14 -0.20 0.63
O 1.20 -0.40 1.01
C -0.29 1.22 0.13
C -0.00 2.24 1.21
H 1.33 -1.06 -3.61
H -1.63 -1.11 -0.61
H -0.30 -3.18 -0.46
H -0.80 -0.36 1.50
H 1.30 -1.34 1.21
H 0.38 1.35 -0.71
H -1.31 1.34 -0.24
H 1.01 2.12 1.59
H -0.69 2.13 2.05
H -0.11 3.25 0.83

18
C#C[C@@H](O)[C@@H](O)CC conformer 3, 3.9 kJ/mol
C 2.78 0.24 0.03
C 1.72 -0.33 0.01
C 0.44 -1.05 -0.04
O 0.52 -2.30 0.63
C -0.70 -0.29 0.65
O -0.45 -0.19 2.03
C -0.90 1.11 0.12
C -1.22 1.16 -1.37
H 3.71 0.75 0.06
H 0.17 -1.20 -1.09
H 1.36 -2.71 0.42
H -1.60 -0.89 0.47
H -0.19 -1.07 2.33
H -1.71 1.55 0.69
H -0.00 1.69 0.33
H -2.07 0.51 -1.61
H -0.38 0.85 -1.98
H -1.49 2.17 -1.67

18
C#C[C@@H](O)[C@@H](O)CC conformer 4, 4.1 kJ/mol
C 1.31 -2.12 -1.88
C 1.29 -1.00 -1.43
C 1.22 0.35 -0.87
O 0.62 1.27 -1.78
C 0.50 0.40 0.48
O 0.57 1.72 0.97
C -0.94 -0.09 0.40
C -1.60 -0.13 1.78
H 1.34 -3.10 -2.27
H 2.23 0.73 -0.71
H -0.13 0.83 -2.20
H 1.06 -0.22 1.18
H 0.29 2.30 0.25
H -1.51 0.58 -0.25
H -0.96 -1.08 -0.05
H -1.55 0.85 2.25
H -1.08 -0.84 2.43
H -2.64 -0.43 1.71